Acidities of CC(=O)NC1CCC(c2ccc(F)cc2)CC1, computed (isolated molecules, 298.15 K, machine-learned potential, ±3 kJ/mol)

| ion formed | atom | deprotonation enthalpy (kJ/mol) |
| --- | --- | --- |
| CC(=O)[N-]C1CCC(c2ccc(F)cc2)CC1 | N | 1482.8 |
| [CH2-]C(=O)NC1CCC(c2ccc(F)cc2)CC1 | C | 1562.8 |